**Bond strengths, computed (gas phase, 298.15 K, ±2 kJ/mol)**

O=C(CCO)c1cccc(CO)c1:

bond,radicals formed,bond dissociation enthalpy (kJ/mol)
C-H,O=C(CCO)c1cc[c]c(CO)c1 + [H],472.5
C-H,O=C(CCO)c1c[c]cc(CO)c1 + [H],472.2
C-H,O=C(CCO)c1[c]c(CO)ccc1 + [H],471.3
C-H,O=C(CCO)c1[c]ccc(CO)c1 + [H],469.1
O-H,[O]CCC(=O)c1cccc(CO)c1 + [H],450.3
O-H,[O]Cc1cccc(C(=O)CCO)c1 + [H],439.4
C-C,O=C(CCO)c1c[c]ccc1 + [CH2]O,415.5
C-C,O=[C]CCO + OCc1c[c]ccc1,415.0
C-O,[CH2]CC(=O)c1cccc(CO)c1 + [OH],403.3
C-H,O=C(C[CH]O)c1cccc(CO)c1 + [H],398.0
C-H,O=C([CH]CO)c1cccc(CO)c1 + [H],393.3
C-C,O=[C]c1cccc(CO)c1 + [CH2]CO,363.4
C-C,[CH2]C(=O)c1cccc(CO)c1 + [CH2]O,349.6
C-H,O=C(CCO)c1cccc([CH]O)c1 + [H],347.0
C-O,[CH2]c1cccc(C(=O)CCO)c1 + [OH],341.0

C#CC1CC(C2CC2)CCC1=O:

bond,radicals formed,bond dissociation enthalpy (kJ/mol)
C-H,[C]#CC1CC(C2CC2)CCC1=O + [H],552.2
C-C,[C]#C + O=C1[CH]CC(C2CC2)CC1,476.7
C-H,C#CC1CC(C2[CH]C2)CCC1=O + [H],455.9
C-H,C#CC1CC([C]2CC2)CCC1=O + [H],441.7
C-H,C#CC1[CH]C(C2CC2)CCC1=O + [H],415.7
C-C,C#CC1C[CH]CCC1=O + [CH]1CC1,409.9
C-H,C#CC1CC(C2CC2)[CH]CC1=O + [H],409.9
C-H,C#CC1C[C](C2CC2)CCC1=O + [H],400.3
C-H,C#CC1CC(C2CC2)C[CH]C1=O + [H],383.9
C-H,C#C[C]1CC(C2CC2)CCC1=O + [H],343.4